## Electron affinities of radicals (calculated, gas phase, 298.15 K, machine-learned potential, ±1.7 kJ/mol)

radical,anion,electron affinity (kJ/mol)
CC(C)(C)CO[O],CC(C)(C)CO[O-],127.3
CCCO[O],CCCO[O-],120.3
CCO[O],CCO[O-],114.2
COCCO[O],COCCO[O-],141.9